Computed acidities (gas phase, 298.15 K, machine-learned potential, ±0.5 kcal/mol):

NCCC(=O)C(O)O

ion formed,atom,deprotonation enthalpy (kcal/mol)
NC[CH-]C(=O)C(O)O,C,350.0
NCCC(=O)C([O-])O,O,356.2
NCCC(=O)[C-](O)O,C,363.1

Nc1ccc(C(O)C(=O)CCCO)cc1

ion formed,atom,deprotonation enthalpy (kcal/mol)
Nc1ccc([C-](O)C(=O)CCCO)cc1,C,343.4
Nc1ccc(C(O)C(=O)[CH-]CCO)cc1,C,345.6
Nc1ccc(C([O-])C(=O)CCCO)cc1,O,356.1
[NH-]c1ccc(C(O)C(=O)CCCO)cc1,N,356.8